**Computed vibrations of CC(C)c1ccncc1Cc1ccccc1, C15H17N (gas phase, harmonic)**

Vibrational wavenumbers, cm⁻¹: 34, 45, 60, 66, 113, 174, 201, 226, 249, 253, 265, 315, 342, 382, 410, 449, 466, 481, 544, 578, 607, 628, 658, 711, 738, 756, 778, 829, 849, 857, 861, 908, 921, 934, 948, 958, 977, 989, 995, 1006, 1019, 1050, 1064, 1096, 1101, 1138, 1148, 1172, 1187, 1200, 1209, 1224, 1225, 1267, 1272, 1305, 1336, 1344, 1349, 1370, 1386, 1402, 1422, 1444, 1484, 1491, 1492, 1496, 1510, 1512, 1530, 1532, 1607, 1632, 1640, 1652, 3030, 3036, 3036, 3073, 3079, 3106, 3114, 3117, 3119, 3146, 3166, 3169, 3173, 3186, 3192, 3195, 3208
Zero-point energy: 7.688 eV
Entropy at 298.15 K (vibrations below 60 cm^-1 counted as 60): 499.8 J/(mol K)
Rotational constants (GHz): 0.855, 0.398, 0.329